Computed forces (±0.009 eV/Å), one bond to hydrogen stretched or pressed. Atoms in the order of the SMILES, hydrogens last

| molecule | bond | relaxed length (Å) | length (Å) | force on H, away from its neighbour (eV/Å) | energy above the relaxed shape (eV) |
| --- | --- | --- | --- | --- | --- |
| O=C[C@H](CO)C[SiH3] | C3–H9 | 1.10 | 0.97 | 6.16 | 0.36 |